Effects of one substituent, computed (gas phase, 298.15 K, machine-learned potential, ±0.02 eV)

Bond dissociation enthalpy:

substituent	molecule	product	bond dissociation enthalpy (eV)
ethynyl	C#CCC(=O)Nc1cccc(O)c1	C#CCC(=O)Nc1[c]c(O)ccc1 + [H]	4.933
methyl	CCC(=O)Nc1cccc(O)c1	CCC(=O)Nc1[c]c(O)ccc1 + [H]	4.928
ethyl	CCCC(=O)Nc1cccc(O)c1	CCCC(=O)Nc1[c]c(O)ccc1 + [H]	4.923
trifluoromethyl	O=C(CC(F)(F)F)Nc1cccc(O)c1	O=C(CC(F)(F)F)Nc1[c]c(O)ccc1 + [H]	4.931
hydroxymethyl	O=C(CCO)Nc1cccc(O)c1	O=C(CCO)Nc1[c]c(O)ccc1 + [H]	4.928
carbamoyl	NC(=O)CC(=O)Nc1cccc(O)c1	NC(=O)CC(=O)Nc1[c]c(O)ccc1 + [H]	4.927
dimethylamino	CN(C)CC(=O)Nc1cccc(O)c1	CN(C)CC(=O)Nc1[c]c(O)ccc1 + [H]	4.937
cyclopropyl	O=C(CC1CC1)Nc1cccc(O)c1	O=C(CC1CC1)Nc1[c]c(O)ccc1 + [H]	4.925
amino	NCC(=O)Nc1cccc(O)c1	NCC(=O)Nc1[c]c(O)ccc1 + [H]	4.936
formyl	O=CCC(=O)Nc1cccc(O)c1	O=CCC(=O)Nc1[c]c(O)ccc1 + [H]	4.925
methoxycarbonyl	COC(=O)CC(=O)Nc1cccc(O)c1	COC(=O)CC(=O)Nc1[c]c(O)ccc1 + [H]	4.926
mercapto	O=C(CS)Nc1cccc(O)c1	O=C(CS)Nc1[c]c(O)ccc1 + [H]	4.932

substituent	molecule	product	bond dissociation enthalpy (eV)
cyano	N#Cc1cc(C#N)on1	N#Cc1[c]c(C#N)on1 + [H]	5.383
bromo	N#Cc1cc(Br)on1	N#Cc1[c]c(Br)on1 + [H]	5.373
difluoromethyl	N#Cc1cc(C(F)F)on1	N#Cc1[c]c(C(F)F)on1 + [H]	5.369
aminomethyl	N#Cc1cc(CN)on1	N#Cc1[c]c(CN)on1 + [H]	5.330
hydroxymethyl	N#Cc1cc(CO)on1	N#Cc1[c]c(CO)on1 + [H]	5.375
methyl	Cc1cc(C#N)no1	Cc1[c]c(C#N)no1 + [H]	5.325
carbamoyl	N#Cc1cc(C(N)=O)on1	N#Cc1[c]c(C(N)=O)on1 + [H]	5.394
trifluoromethyl	N#Cc1cc(C(F)(F)F)on1	N#Cc1[c]c(C(F)(F)F)on1 + [H]	5.386
hydroxy	N#Cc1cc(O)on1	N#Cc1[c]c(O)on1 + [H]	5.390
H	N#Cc1ccon1	N#Cc1[c]con1 + [H]	5.340
4-aminophenyl	N#Cc1cc(-c2ccc(N)cc2)on1	N#Cc1[c]c(-c2ccc(N)cc2)on1 + [H]	5.309
fluoromethyl	N#Cc1cc(CF)on1	N#Cc1[c]c(CF)on1 + [H]	5.377

Hydration of the carbonyl group with O:

substituent	molecule	product	reaction enthalpy (eV)
nitro	CN(C)CC(=O)C[N+](=O)[O-]	CN(C)CC(O)(O)C[N+](=O)[O-]	-0.438
vinyl	C=CCC(=O)CN(C)C	C=CCC(O)(O)CN(C)C	-0.416
methylthio	CSCC(=O)CN(C)C	CSCC(O)(O)CN(C)C	-0.406
ethyl	CCCC(=O)CN(C)C	CCCC(O)(O)CN(C)C	-0.328
carbamoyl	CN(C)CC(=O)CC(N)=O	CN(C)CC(O)(O)CC(N)=O	-0.419
acetoxy	CC(=O)OCC(=O)CN(C)C	CC(=O)OCC(O)(O)CN(C)C	-0.380
diazomethyl	CN(C)CC(=O)CC=[N+]=[N-]	CN(C)CC(O)(O)CC=[N+]=[N-]	-0.386
isopropyl	CC(C)CC(=O)CN(C)C	CC(C)CC(O)(O)CN(C)C	-0.267
H	CC(=O)CN(C)C	CN(C)CC(C)(O)O	-0.354
tert-butyl	CN(C)CC(=O)CC(C)(C)C	CN(C)CC(O)(O)CC(C)(C)C	-0.225
acetamido	CC(=O)NCC(=O)CN(C)C	CC(=O)NCC(O)(O)CN(C)C	-0.376
cyclopropyl	CN(C)CC(=O)CC1CC1	CN(C)CC(O)(O)CC1CC1	-0.353